Dissociation curves, calculated (gas phase, molecules kept rigid in the shapes that they have in contact, zero with the same shapes far apart, ±0.1 kcal/mol)

CC(C)CCBr and acetamide, CC(N)=O, Br···C

| distance (Å) | interaction energy (kcal/mol) |
| --- | --- |
| 3.21 | -3.4 |
| 3.41 | -5.4 |
| 3.61 | -5.9 |
| 3.81 | -5.6 |
| 4.01 | -5.0 |
| 4.31 | -4.0 |
| 4.61 | -3.2 |
| 5.11 | -2.1 |
| 5.61 | -1.3 |
| 6.61 | -0.6 |
| 7.61 | -0.3 |
| 9.61 | -0.1 |

hydrogen fluoride, F and furan, c1ccoc1, H···O

| distance (Å) | interaction energy (kcal/mol) |
| --- | --- |
| 1.38 | -0.2 |
| 1.58 | -5.3 |
| 1.78 | -6.3 |
| 1.98 | -5.8 |
| 2.18 | -4.9 |
| 2.48 | -3.5 |
| 2.78 | -2.5 |
| 3.28 | -1.4 |
| 3.78 | -0.9 |
| 4.78 | -0.4 |
| 5.78 | -0.2 |
| 7.78 | -0.1 |

CSBCCN and formaldehyde, C=O, S···C

| distance (Å) | interaction energy (kcal/mol) |
| --- | --- |
| 2.95 | -3.1 |
| 3.15 | -4.2 |
| 3.35 | -4.5 |
| 3.55 | -4.3 |
| 3.75 | -3.9 |
| 4.05 | -3.2 |
| 4.35 | -2.5 |
| 4.85 | -1.6 |
| 5.35 | -1.0 |
| 6.35 | -0.4 |
| 7.35 | -0.2 |
| 9.35 | -0.1 |

CNC(=O)CO and hydrogen fluoride, F, O···H

| distance (Å) | interaction energy (kcal/mol) |
| --- | --- |
| 1.21 | -2.0 |
| 1.41 | -11.9 |
| 1.61 | -13.9 |
| 1.81 | -12.9 |
| 2.01 | -11.1 |
| 2.31 | -8.2 |
| 2.61 | -6.0 |
| 3.11 | -3.5 |
| 3.61 | -2.2 |
| 4.61 | -1.0 |
| 5.61 | -0.5 |
| 7.61 | -0.2 |

FC/C=C/CCl and methylamine, CN, C···C

| distance (Å) | interaction energy (kcal/mol) |
| --- | --- |
| 3.25 | -2.7 |
| 3.45 | -3.9 |
| 3.65 | -4.2 |
| 3.85 | -4.1 |
| 4.05 | -3.7 |
| 4.35 | -3.0 |
| 4.65 | -2.3 |
| 5.15 | -1.4 |
| 5.65 | -0.9 |
| 6.65 | -0.4 |
| 7.65 | -0.2 |
| 9.65 | 0.0 |

C#C/C=C/CO and thiophene, c1ccsc1, C···S

| distance (Å) | interaction energy (kcal/mol) |
| --- | --- |
| 3.47 | -2.8 |
| 3.67 | -5.2 |
| 3.87 | -5.8 |
| 4.07 | -5.5 |
| 4.27 | -4.8 |
| 4.57 | -3.8 |
| 4.87 | -2.8 |
| 5.37 | -1.7 |
| 5.87 | -1.1 |
| 6.87 | -0.5 |
| 7.87 | -0.2 |
| 9.87 | -0.1 |